## Computed heats of reaction (gas phase, 298.15 K, machine-learned potential, ±0.02 eV)

reaction	ΔH (eV)	Gibbs energy of reaction (eV)	log10 K
CC(=O)C=O + methanol, CO = COC(C)(O)C=O	-0.524	0.056	-1.0
CC(=O)C=O + methane, C = formaldehyde, C=O + acetone, CC(C)=O	0.210	0.158	-2.7
CC(=O)C=O + hydroxylamine, NO = CC(C=O)=NO + water, O	-0.719	-0.635	10.7
CC(=O)C=O + hydrogen, [H][H] = CC(O)C=O	-0.839	-0.428	7.2
C#CCC1CCO1 + chlorine, ClCl = C#CCC1CC(Cl)O1 + hydrogen chloride, Cl	-1.478	-1.444	24.4
C#CCC1CCO1 + methane, C = propyne, C#CC + CC1CCO1	0.088	0.045	-0.8
C#CCC1CCO1 + chlorine, ClCl = C#CCC1OCC1Cl + hydrogen chloride, Cl	-1.279	-1.245	21.0
C#CCC1CCO1 + methane, C = acetylene, C#C + CCC1CCO1	0.299	0.303	-5.1